A distorted molecule, computed positions (Å), relaxed positions (Å), forces (kJ/mol/Å, ±0.9) and work on the way back, half of force times distance (kJ/mol). Atoms in the order of the SMILES, hydrogens last

## Cc1ccc(CC[C@H]2CO2)cc1

atom x y z x0 y0 z0 Fx Fy Fz work
C1 0.204 3.123 2.642 0.223 3.174 2.619 118.3 160.5 -83.4 6.2
C2 0.360 1.860 1.863 0.335 1.870 1.882 -443.2 49.3 288.5 8.5
C3 -0.678 0.940 1.934 -0.709 0.951 1.874 -20.8 -285.9 -262.8 6.6
C4 -0.654 -0.326 1.144 -0.598 -0.260 1.193 109.8 427.1 325.9 25.2
C5 0.533 -0.621 0.570 0.565 -0.585 0.500 193.4 -52.9 -292.4 12.4
C6 0.596 -1.841 -0.335 0.671 -1.858 -0.293 568.9 67.9 277.2 26.6
C7 0.348 -1.617 -1.705 0.423 -1.639 -1.790 148.5 14.2 -548.4 28.7
C8 -0.989 -1.131 -2.094 -0.961 -1.129 -2.061 -92.3 228.6 283.8 3.6
C9 -1.772 -1.624 -3.184 -1.744 -1.599 -3.200 -194.1 143.9 -43.0 -0.6
O10 -2.030 -2.115 -1.833 -2.012 -2.088 -1.882 26.9 27.3 -119.0 3.5
C11 1.606 0.302 0.509 1.615 0.336 0.510 -89.6 132.5 147.7 1.9
C12 1.437 1.517 1.217 1.503 1.542 1.188 674.5 35.9 -273.8 26.7
H13 0.509 4.025 2.041 0.528 4.008 1.988 -16.2 -85.0 37.9 -0.4
H14 0.822 3.154 3.524 0.861 3.180 3.504 40.7 -18.9 30.1 0.2
H15 -0.779 3.339 2.980 -0.800 3.352 2.944 -100.0 -21.2 8.2 0.8
H16 -1.593 1.130 2.413 -1.625 1.182 2.404 -85.0 53.8 76.4 2.4
H17 -1.446 -0.995 1.228 -1.428 -0.955 1.193 -119.0 -96.2 -14.4 -2.7
H18 -0.051 -2.482 0.048 -0.054 -2.586 0.076 -278.7 -314.5 152.1 18.9
H19 1.704 -2.360 -0.203 1.664 -2.292 -0.161 -255.2 119.4 -31.8 8.5
H20 1.117 -0.964 -2.176 1.148 -0.921 -2.181 -42.1 35.2 56.8 0.0
H21 0.580 -2.500 -2.355 0.562 -2.579 -2.325 -52.2 -1.3 83.1 1.8
H22 -1.249 -0.096 -1.595 -1.200 -0.153 -1.652 35.6 -187.0 -124.6 9.8
H23 -1.323 -2.267 -3.913 -1.306 -2.325 -3.874 5.1 -62.6 -5.7 1.7
H24 -2.603 -0.940 -3.595 -2.518 -0.969 -3.618 132.2 -118.4 64.0 6.6
H25 2.566 0.201 0.011 2.531 0.104 -0.020 -39.2 -64.2 -8.3 3.9
H26 2.378 2.291 1.245 2.331 2.240 1.181 -226.2 -187.6 -24.0 10.9

Sum of the work: 211.6 kJ/mol. Energy above the relaxed shape: 214.2 kJ/mol